## Geometry (computed, isolated molecules, Å, at the energy minimum)

### CN(C)/C=C/C=C\C=C\C1CC1, C11H17N

29
C11H17N
C 0.32 4.10 2.63
N -0.16 3.19 1.61
C -1.35 2.46 1.97
C 0.80 2.51 0.90
C 0.70 1.28 0.36
C 1.77 0.72 -0.44
C 1.79 -0.50 -1.03
C 0.73 -1.48 -0.96
C 0.81 -2.69 -1.56
C -0.25 -3.72 -1.55
C -1.68 -3.38 -1.26
C -1.27 -3.75 -2.66
H -0.46 4.81 2.89
H 1.17 4.66 2.24
H 0.64 3.57 3.53
H -1.13 1.64 2.66
H -2.05 3.15 2.45
H -1.82 2.05 1.08
H 1.71 3.08 0.74
H -0.19 0.69 0.52
H 2.63 1.36 -0.58
H 2.67 -0.77 -1.60
H -0.16 -1.24 -0.40
H 1.71 -2.93 -2.11
H 0.08 -4.70 -1.22
H -1.93 -2.35 -1.08
H -2.26 -4.09 -0.70
H -1.58 -4.71 -3.05
H -1.22 -2.96 -3.39

Rotational constants (GHz): 1.980, 0.296, 0.264

### CN(C)/C=C/C=C/C=C/CCO, C10H17NO

29
C10H17NO
C -0.46 0.25 5.03
N -0.03 -0.62 3.96
C -0.54 -1.97 4.03
C 0.03 -0.04 2.71
C -0.19 -0.64 1.52
C -0.00 0.06 0.27
C -0.17 -0.47 -0.95
C 0.02 0.26 -2.18
C -0.14 -0.27 -3.41
C 0.03 0.45 -4.71
C 0.76 1.78 -4.61
O 2.11 1.63 -4.19
H -0.17 -0.18 5.99
H -1.55 0.40 5.03
H 0.02 1.22 4.93
H -0.46 -2.32 5.06
H -1.60 -2.03 3.72
H 0.04 -2.63 3.40
H 0.31 1.00 2.72
H -0.50 -1.68 1.47
H 0.30 1.11 0.34
H -0.47 -1.52 -1.04
H 0.30 1.31 -2.08
H -0.43 -1.31 -3.47
H -0.95 0.62 -5.17
H 0.59 -0.19 -5.40
H 0.81 2.25 -5.59
H 0.23 2.46 -3.94
H 2.11 1.05 -3.42

Rotational constants (GHz): 2.999, 0.223, 0.214